Computed bond dissociation enthalpy by substituent (gas phase, 298.15 K, ±2 kJ/mol)

| substituent | molecule | product | bond dissociation enthalpy (kJ/mol) |
| --- | --- | --- | --- |
| carbamoyl | CCc1cccc(CCC(N)=O)c1 | CCc1cc[c]c(CCC(N)=O)c1 + [H] | 471 |
| trifluoromethyl | CCc1cccc(CCC(F)(F)F)c1 | CCc1cc[c]c(CCC(F)(F)F)c1 + [H] | 472 |
| fluoro | CCc1cccc(CCF)c1 | CCc1cc[c]c(CCF)c1 + [H] | 473 |
| methoxycarbonyl | CCc1cccc(CCC(=O)OC)c1 | CCc1cc[c]c(CCC(=O)OC)c1 + [H] | 471 |
| tert-butyl | CCc1cccc(CCC(C)(C)C)c1 | CCc1cc[c]c(CCC(C)(C)C)c1 + [H] | 472 |

| substituent | molecule | product | bond dissociation enthalpy (kJ/mol) |
| --- | --- | --- | --- |
| amino | NC(=O)c1ncc(N)cn1 | NC(=O)c1n[c]c(N)cn1 + [H] | 441 |
| dimethylamino | CN(C)c1cnc(C(N)=O)nc1 | CN(C)c1[c]nc(C(N)=O)nc1 + [H] | 434 |
| hydroxy | NC(=O)c1ncc(O)cn1 | NC(=O)c1n[c]c(O)cn1 + [H] | 440 |
| tert-butyl | CC(C)(C)c1cnc(C(N)=O)nc1 | CC(C)(C)c1[c]nc(C(N)=O)nc1 + [H] | 439 |
| acetyl | CC(=O)c1cnc(C(N)=O)nc1 | CC(=O)c1[c]nc(C(N)=O)nc1 + [H] | 442 |

| substituent | molecule | product | bond dissociation enthalpy (kJ/mol) |
| --- | --- | --- | --- |
| isopropenyl | C=CCCC(C=C)C(=C)C | [CH]=CCCC(C=C)C(=C)C + [H] | 466 |
| amino | C=CCCC(N)C=C | [CH]=CCCC(N)C=C + [H] | 466 |
| nitro | C=CCCC(C=C)[N+](=O)[O-] | [CH]=CCCC(C=C)[N+](=O)[O-] + [H] | 467 |
| 4-(trifluoromethyl)phenyl | C=CCCC(C=C)c1ccc(C(F)(F)F)cc1 | [CH]=CCCC(C=C)c1ccc(C(F)(F)F)cc1 + [H] | 465 |
| methylthio | C=CCCC(C=C)SC | [CH]=CCCC(C=C)SC + [H] | 467 |